# Bond strengths (computed, isolated molecules, 298.15 K, ±0.5 kcal/mol)

## C=CC(OC)SC#N

| bond | radicals formed | bond dissociation enthalpy (kcal/mol) |
| --- | --- | --- |
| C-H | [CH]=CC(OC)SC#N + [H] | 112.8 |
| C-H | C=[C]C(OC)SC#N + [H] | 110.6 |
| C-S | C=CC([S])OC + [C]#N | 101.7 |
| C-H | [CH2]OC(C=C)SC#N + [H] | 98.4 |
| C-C | [CH]=C + CO[CH]SC#N | 97.2 |
| C-O | C=CC([O])SC#N + [CH3] | 85.1 |
| C-H | C=C[C](OC)SC#N + [H] | 83.4 |
| C-O | C=C[CH]SC#N + C[O] | 71.6 |
| C-S | C=C[CH]OC + N#C[S] | 53.8 |

## C=CCNC(=O)CCO

| bond | radicals formed | bond dissociation enthalpy (kcal/mol) |
| --- | --- | --- |
| C-H | [CH]=CCNC(=O)CCO + [H] | 111.4 |
| C-H | C=[C]CNC(=O)CCO + [H] | 109.4 |
| N-H | C=CC[N]C(=O)CCO + [H] | 108.3 |
| O-H | C=CCNC(=O)CC[O] + [H] | 107.3 |
| C-N | C=CC[NH] + O=[C]CCO | 98.6 |
| C-O | [CH2]CC(=O)NCC=C + [OH] | 97.0 |
| C-H | C=CCNC(=O)[CH]CO + [H] | 96.2 |
| C-C | [CH]=C + [CH2]NC(=O)CCO | 93.9 |
| C-H | C=CCNC(=O)C[CH]O + [H] | 93.8 |
| C-C | C=CCN[C]=O + [CH2]CO | 90.8 |
| C-C | [CH2]C(=O)NCC=C + [CH2]O | 86.3 |
| C-N | [CH2]C=C + [NH]C(=O)CCO | 82.2 |
| C-H | C=C[CH]NC(=O)CCO + [H] | 79.7 |

## CC(=O)NC(C)(C)CS(C)(=O)=O

| bond | radicals formed | bond dissociation enthalpy (kcal/mol) |
| --- | --- | --- |
| N-H | CC(=O)[N]C(C)(C)CS(C)(=O)=O + [H] | 107.7 |
| C-H | [CH2]S(=O)(=O)CC(C)(C)NC(C)=O + [H] | 104.6 |
| C-H | [CH2]C(C)(CS(C)(=O)=O)NC(C)=O + [H] | 103.7 |
| C-H | CC(=O)NC(C)(C)[CH]S(C)(=O)=O + [H] | 99.6 |
| C-H | [CH2]C(=O)NC(C)(C)CS(C)(=O)=O + [H] | 99.1 |
| C-N | C[C]=O + CC(C)([NH])CS(C)(=O)=O | 96.9 |
| C-N | CC([NH])=O + C[C](C)CS(C)(=O)=O | 93.0 |
| C-C | [CH3] + CC(C)(CS(C)(=O)=O)N[C]=O | 89.1 |
| C-C | C[C](C)NC(C)=O + [CH2]S(C)(=O)=O | 88.5 |
| C-C | C[C](CS(C)(=O)=O)NC(C)=O + [CH3] | 81.7 |
| C-S | [CH2]C(C)(C)NC(C)=O + C[S](=O)=O | 74.5 |
| C-S | CC(=O)NC(C)(C)C[S](=O)=O + [CH3] | 71.4 |

## CC(=O)Nc1nc(C2CC2)co1

| bond | radicals formed | bond dissociation enthalpy (kcal/mol) |
| --- | --- | --- |
| C-H | CC(=O)Nc1nc(C2CC2)[c]o1 + [H] | 122.6 |
| C-C | CC(=O)Nc1n[c]co1 + [CH]1CC1 | 121.9 |
| C-N | CC([NH])=O + [c]1nc(C2CC2)co1 | 118.0 |
| C-H | CC(=O)Nc1nc(C2[CH]C2)co1 + [H] | 109.0 |
| C-H | CC(=O)Nc1nc([C]2CC2)co1 + [H] | 100.2 |
| C-H | [CH2]C(=O)Nc1nc(C2CC2)co1 + [H] | 97.9 |
| N-H | CC(=O)[N]c1nc(C2CC2)co1 + [H] | 92.0 |
| C-C | [CH3] + O=[C]Nc1nc(C2CC2)co1 | 90.3 |
| C-N | C[C]=O + [NH]c1nc(C2CC2)co1 | 76.6 |

## NC(=O)c1ccc2cc(N)oc2c1

| bond | radicals formed | bond dissociation enthalpy (kcal/mol) |
| --- | --- | --- |
| C-H | NC(=O)c1ccc2[c]c(N)oc2c1 + [H] | 121.1 |
| C-N | NC(=O)c1ccc2c[c]oc2c1 + [NH2] | 113.7 |
| C-H | NC(=O)c1c[c]c2cc(N)oc2c1 + [H] | 113.6 |
| C-H | NC(=O)c1[c]c2oc(N)cc2cc1 + [H] | 113.4 |
| C-H | NC(=O)c1[c]cc2cc(N)oc2c1 + [H] | 111.0 |
| N-H | [NH]C(=O)c1ccc2cc(N)oc2c1 + [H] | 109.7 |
| C-C | N[C]=O + Nc1cc2cc[c]cc2o1 | 102.0 |
| C-N | [NH2] + Nc1cc2ccc([C]=O)cc2o1 | 97.2 |
| N-H | [NH]c1cc2ccc(C(N)=O)cc2o1 + [H] | 81.0 |

## O=C1CCC(C(F)F)N1

| bond | radicals formed | bond dissociation enthalpy (kcal/mol) |
| --- | --- | --- |
| C-F | O=C1CCC([CH]F)N1 + [F] | 121.5 |
| N-H | O=C1CCC(C(F)F)[N]1 + [H] | 109.6 |
| C-H | O=C1CCC([C](F)F)N1 + [H] | 102.3 |
| C-H | O=C1C[CH]C(C(F)F)N1 + [H] | 98.2 |
| C-H | O=C1[CH]CC(C(F)F)N1 + [H] | 95.2 |
| C-H | O=C1CC[C](C(F)F)N1 + [H] | 93.1 |
| C-C | O=C1CC[CH]N1 + F[CH]F | 88.7 |